## Computed conformers (isolated molecules, atoms numbered as in the SMILES, hydrogens last, ±0.004 eV)

### NN[C@H]1CCC[C@@]2(C(=O)OC3CCCCC3)CCC[C@H]12

conformer	shape	ΔE (eV)
1	H21-N1-N2-C3 28°; N1-N2-C3-C4 77°; C6-C7-C8-O9 -135°; C7-C8-O10-C11 173°; C8-O10-C11-C12 -82°	0.000
2	H21-N1-N2-C3 -158°; N1-N2-C3-C4 74°; C6-C7-C8-O9 -138°; C7-C8-O10-C11 175°; C8-O10-C11-C12 -81°	0.030
3	H21-N1-N2-C3 -160°; N1-N2-C3-C4 74°; C6-C7-C8-O9 -134°; C7-C8-O10-C11 174°; C8-O10-C11-C12 159°	0.031
4	H21-N1-N2-C3 33°; N1-N2-C3-C4 -50°; C6-C7-C8-O9 23°; C7-C8-O10-C11 -179°; C8-O10-C11-C12 -80°	0.118
5	H21-N1-N2-C3 33°; N1-N2-C3-C4 -50°; C6-C7-C8-O9 23°; C7-C8-O10-C11 -176°; C8-O10-C11-C12 -155°	0.123

### C(=C/[C@H]1CNC[C@H]2CCCCCC[C@@H]2C1)/CCOc1nnco1

conformer	shape	ΔE (eV)
1	C1-C2-C3-C4 120°; C2-C1-C16-C17 114°; C1-C16-C17-O18 -51°; C16-C17-O18-C19 -69°; C17-O18-C19-N20 1°	0.000
2	C1-C2-C3-C4 111°; C2-C1-C16-C17 96°; C1-C16-C17-O18 175°; C16-C17-O18-C19 180°; C17-O18-C19-N20 -1°	0.069
3	C1-C2-C3-C4 128°; C2-C1-C16-C17 -113°; C1-C16-C17-O18 56°; C16-C17-O18-C19 74°; C17-O18-C19-N20 -2°	0.079
4	C1-C2-C3-C4 115°; C2-C1-C16-C17 -91°; C1-C16-C17-O18 68°; C16-C17-O18-C19 -176°; C17-O18-C19-N20 -3°	0.154
5	C1-C2-C3-C4 119°; C2-C1-C16-C17 -86°; C1-C16-C17-O18 -177°; C16-C17-O18-C19 -178°; C17-O18-C19-N20 2°	0.166

### C(=C/[C@H]1CNC[C@@H]2CCCCCC[C@H]2C1)/CCOc1nnco1

conformer	shape	ΔE (eV)
1	C1-C2-C3-C4 112°; C2-C1-C16-C17 111°; C1-C16-C17-O18 177°; C16-C17-O18-C19 -79°; C17-O18-C19-N20 -1°	0.000
2	C1-C2-C3-C4 138°; C2-C1-C16-C17 -123°; C1-C16-C17-O18 -60°; C16-C17-O18-C19 -78°; C17-O18-C19-N20 -2°	0.024
3	C1-C2-C3-C4 108°; C2-C1-C16-C17 -101°; C1-C16-C17-O18 -175°; C16-C17-O18-C19 -179°; C17-O18-C19-N20 1°	0.050
4	C1-C2-C3-C4 90°; C2-C1-C16-C17 92°; C1-C16-C17-O18 -178°; C16-C17-O18-C19 79°; C17-O18-C19-N20 0°	0.119
5	C1-C2-C3-C4 125°; C2-C1-C16-C17 -109°; C1-C16-C17-O18 -63°; C16-C17-O18-C19 112°; C17-O18-C19-N20 6°	0.127

### C(=C\[C@H]1CNC[C@@H]2CCCCCC[C@H]2C1)/CCOc1nnco1

conformer	shape	ΔE (eV)
1	C1-C2-C3-C4 -126°; C2-C1-C16-C17 -111°; C1-C16-C17-O18 63°; C16-C17-O18-C19 -94°; C17-O18-C19-N20 -9°	0.000
2	C1-C2-C3-C4 121°; C2-C1-C16-C17 -108°; C1-C16-C17-O18 -174°; C16-C17-O18-C19 -79°; C17-O18-C19-N20 -1°	0.051
3	C1-C2-C3-C4 -9°; C2-C1-C16-C17 -118°; C1-C16-C17-O18 -176°; C16-C17-O18-C19 176°; C17-O18-C19-N20 0°	0.088
4	C1-C2-C3-C4 -127°; C2-C1-C16-C17 -119°; C1-C16-C17-O18 -61°; C16-C17-O18-C19 -80°; C17-O18-C19-N20 -1°	0.088
5	C1-C2-C3-C4 -127°; C2-C1-C16-C17 -117°; C1-C16-C17-O18 38°; C16-C17-O18-C19 58°; C17-O18-C19-N20 16°	0.103

### C=C(C)/C(COc1ccccc1)=N/O

conformer	shape	ΔE (eV)
1	C1-C2-C4-C5 -6°; C2-C4-C5-O6 -50°; C4-C5-O6-C7 -66°; C5-O6-C7-C8 -9°; C4-N13-O14-H27 -179°	0.000
2	C1-C2-C4-C5 -5°; C2-C4-C5-O6 -51°; C4-C5-O6-C7 -68°; C5-O6-C7-C8 -5°; C4-N13-O14-H27 -179°	0.001
3	C1-C2-C4-C5 -4°; C2-C4-C5-O6 72°; C4-C5-O6-C7 -177°; C5-O6-C7-C8 -1°; C4-N13-O14-H27 180°	0.045
4	C1-C2-C4-C5 135°; C2-C4-C5-O6 -41°; C4-C5-O6-C7 -70°; C5-O6-C7-C8 -4°; C4-N13-O14-H27 180°	0.079